## Isomers of C7H13NOSi, computed (isolated molecules, 298.15 K, ±0.8 kJ/mol)

| isomer | enthalpy above the lowest of these (kJ/mol) |
| --- | --- |
| C[Si](C)(C)[C@H](O)/C=C/C#N | 0 |
| C[Si](C)(C)[C@H](O)/C=C\C#N | 2 |